Computed bonds broken and formed (isolated molecules, 298.15 K, bond dissociation enthalpies in kcal/mol, ±0.6 kcal/mol):

OC1CCC(C(F)(F)F)CC1O + Cl -> OC1CCC(C(F)(F)F)CC1Cl + O: ΔH -4.8 kcal/mol
  broken: C-O in OC1CCC(C(F)(F)F)CC1O 98.4, Cl-H in Cl 103.0
  formed: C-Cl in OC1CCC(C(F)(F)F)CC1Cl 87.6, O-H in O 118.6